## Reaction thermochemistry, calculated (gas phase, 298.15 K, machine-learned potential, ±0.03 eV)

reaction	heat of reaction (eV)
CCC=CC(=O)CNC(C)=O + C ⇌ CCC=CC=O + CCNC(C)=O	0.404
CCC=CC(=O)CNC(C)=O + Cl ⇌ CCC(Cl)CC(=O)CNC(C)=O	-0.564
CCC=CC(=O)CNC(C)=O + Br ⇌ CCCC(Br)C(=O)CNC(C)=O	-0.542
CCC=CC(=O)CNC(C)=O + O ⇌ CCC(O)CC(=O)CNC(C)=O	-0.454
CCC=CC(=O)CO + O ⇌ CCC=CC(O)(O)CO	-0.156
CCC=CC(=O)CO + ClCl ⇌ O=C(C=CCCCl)CO + Cl	-1.194
CCC=CC(=O)CO + NO ⇌ CCC=CC(CO)=NO + O	-0.389
CCC=CC(=O)CO + O ⇌ CCCC(O)C(=O)CO	-0.355
CCC=CC(=O)COC + [H][H] ⇌ CCCCC(=O)COC	-1.187
CCC=CC(=O)COC + C ⇌ C=CCC + COCC(C)=O	0.238
CCC=CC(=O)COC + BrBr ⇌ CCC(Br)C(Br)C(=O)COC	-1.128
CCC=CC(=O)COC + C=CC=C ⇌ CCC1CC=CCC1C(=O)COC	-1.599
CCC=CC(=O)CSC + O ⇌ CCC(O)CC(=O)CSC	-0.497
CCC=CC(=O)CSC + [H][H] ⇌ CCC=CC(O)CSC	-0.559
CCC=CC(=O)CSC + C=CC=C ⇌ CCC1CC=CCC1C(=O)CSC	-1.551
CCC=CC(=O)CSC + CN ⇌ CCC=CC(CSC)=NC + O	-0.015